Conformers (computed, gas phase, atoms numbered as in the SMILES, hydrogens last, from a machine-learned potential, ±0.004 eV)

CN(C)CC[C@H](Br)c1cccs1

| conformer | shape | ΔE (eV) |
| --- | --- | --- |
| 1 | C1-N2-C4-C5 -169°; N2-C4-C5-C6 56°; C4-C5-C6-Br7 -174°; C5-C6-C8-C9 -126° | 0.000 |
| 2 | C1-N2-C4-C5 166°; N2-C4-C5-C6 -54°; C4-C5-C6-Br7 -65°; C5-C6-C8-C9 -135° | 0.014 |
| 3 | C1-N2-C4-C5 -166°; N2-C4-C5-C6 54°; C4-C5-C6-Br7 -178°; C5-C6-C8-C9 63° | 0.023 |
| 4 | C1-N2-C4-C5 169°; N2-C4-C5-C6 -177°; C4-C5-C6-Br7 -174°; C5-C6-C8-C9 -130° | 0.076 |
| 5 | C1-N2-C4-C5 -170°; N2-C4-C5-C6 170°; C4-C5-C6-Br7 -174°; C5-C6-C8-C9 -130° | 0.076 |

C=CO[C@H](C=O)/C=C/c1ccc(Cl)cc1

| conformer | shape | ΔE (eV) |
| --- | --- | --- |
| 1 | C1-C2-O3-C4 0°; C2-O3-C4-C5 -70°; O3-C4-C5-O6 157°; O3-C4-C7-C8 6°; C7-C8-C9-C10 -13° | 0.000 |
| 2 | C1-C2-O3-C4 -8°; C2-O3-C4-C5 -158°; O3-C4-C5-O6 165°; O3-C4-C7-C8 4°; C7-C8-C9-C10 -13° | 0.031 |
| 3 | C1-C2-O3-C4 -1°; C2-O3-C4-C5 -69°; O3-C4-C5-O6 150°; O3-C4-C7-C8 -138°; C7-C8-C9-C10 -11° | 0.041 |
| 4 | C1-C2-O3-C4 -2°; C2-O3-C4-C5 -164°; O3-C4-C5-O6 164°; O3-C4-C7-C8 -147°; C7-C8-C9-C10 -177° | 0.067 |
| 5 | C1-C2-O3-C4 163°; C2-O3-C4-C5 -73°; O3-C4-C5-O6 152°; O3-C4-C7-C8 4°; C7-C8-C9-C10 -11° | 0.096 |

C=CO[C@H](C=O)/C=C\c1ccc(Cl)cc1

| conformer | shape | ΔE (eV) |
| --- | --- | --- |
| 1 | C1-C2-O3-C4 0°; C2-O3-C4-C5 -163°; O3-C4-C5-O6 163°; O3-C4-C7-C8 -136°; C7-C8-C9-C10 -42° | 0.000 |
| 2 | C1-C2-O3-C4 -1°; C2-O3-C4-C5 -70°; O3-C4-C5-O6 154°; O3-C4-C7-C8 -137°; C7-C8-C9-C10 -40° | 0.001 |
| 3 | C1-C2-O3-C4 -172°; C2-O3-C4-C5 -170°; O3-C4-C5-O6 167°; O3-C4-C7-C8 -135°; C7-C8-C9-C10 -41° | 0.081 |
| 4 | C1-C2-O3-C4 0°; C2-O3-C4-C5 -76°; O3-C4-C5-O6 -8°; O3-C4-C7-C8 -101°; C7-C8-C9-C10 -143° | 0.127 |

Nc1ccc(CC(=O)/C=C(/O)C(=O)O)cc1

| conformer | shape | ΔE (eV) |
| --- | --- | --- |
| 1 | H17-N1-C2-C3 -157°; C4-C5-C6-C7 65°; C5-C6-C7-O8 -107°; C6-C7-C9-C10 179°; C9-C10-O11-H24 180°; hydrogen bond O11-H···O13 1.85 Å; hydrogen bond O14-H···O8 1.52 Å | 0.000 |
| 2 | H17-N1-C2-C3 -27°; C4-C5-C6-C7 110°; C5-C6-C7-O8 105°; C6-C7-C9-C10 179°; C9-C10-O11-H24 180°; hydrogen bond O11-H···O13 1.85 Å; hydrogen bond O14-H···O8 1.52 Å | 0.001 |
| 3 | H17-N1-C2-C3 -26°; C4-C5-C6-C7 -66°; C5-C6-C7-O8 111°; C6-C7-C9-C10 180°; C9-C10-O11-H24 180°; hydrogen bond O11-H···O13 1.85 Å; hydrogen bond O14-H···O8 1.52 Å | 0.002 |
| 4 | H17-N1-C2-C3 156°; C4-C5-C6-C7 -96°; C5-C6-C7-O8 -2°; C6-C7-C9-C10 -179°; C9-C10-O11-H24 -180°; hydrogen bond O11-H···O13 1.85 Å; hydrogen bond O14-H···O8 1.52 Å | 0.059 |

Nc1ccc(CC(=O)/C=C(\O)C(=O)O)cc1

| conformer | shape | ΔE (eV) |
| --- | --- | --- |
| 1 | H17-N1-C2-C3 -27°; C4-C5-C6-C7 66°; C5-C6-C7-O8 -115°; C6-C7-C9-C10 -179°; C9-C10-O11-H24 0°; hydrogen bond O11-H···O8 1.65 Å | 0.000 |
| 2 | H17-N1-C2-C3 26°; C4-C5-C6-C7 -106°; C5-C6-C7-O8 -107°; C6-C7-C9-C10 -179°; C9-C10-O11-H24 0°; hydrogen bond O11-H···O8 1.65 Å | 0.000 |
| 3 | H17-N1-C2-C3 27°; C4-C5-C6-C7 71°; C5-C6-C7-O8 -112°; C6-C7-C9-C10 180°; C9-C10-O11-H24 0°; hydrogen bond O11-H···O8 1.65 Å | 0.005 |

CC(C)CC(=N)OCC(C)(C)C

| conformer | shape | ΔE (eV) |
| --- | --- | --- |
| 1 | C1-C2-C4-C5 180°; C2-C4-C5-N6 -118°; C4-C5-O7-C8 -178°; C5-O7-C8-C9 179°; O7-C8-C9-C10 62° | 0.000 |
| 2 | C1-C2-C4-C5 -60°; C2-C4-C5-N6 -79°; C4-C5-O7-C8 -176°; C5-O7-C8-C9 176°; O7-C8-C9-C10 60° | 0.025 |
| 3 | C1-C2-C4-C5 -171°; C2-C4-C5-N6 19°; C4-C5-O7-C8 -178°; C5-O7-C8-C9 -180°; O7-C8-C9-C10 60° | 0.035 |
| 4 | C1-C2-C4-C5 65°; C2-C4-C5-N6 -89°; C4-C5-O7-C8 -177°; C5-O7-C8-C9 180°; O7-C8-C9-C10 180° | 0.040 |
| 5 | C1-C2-C4-C5 -176°; C2-C4-C5-N6 55°; C4-C5-O7-C8 180°; C5-O7-C8-C9 180°; O7-C8-C9-C10 60° | 0.041 |